Tautomeric equilibria (calculated, gas phase, 298.15 K, machine-learned potential, ±2 kJ/mol)

| tautomer A | tautomer B | ΔH (A to B) (kJ/mol) | ΔG (A to B) (kJ/mol) | B at equilibrium (%) |
| --- | --- | --- | --- | --- |
| CC(C)=C1C=CNC(N(C)C)=N1 | CC(C)c1ccnc(N(C)C)n1 | -93 | -93 | >99 |
| CC(C)=C1C=CN=C(N(C)C)N1 | CC(C)c1ccnc(N(C)C)n1 | -90 | -87 | >99 |
| C=C(O)C1C=CC(=CC#N)C=C1 | CC(=O)c1ccc(CC#N)cc1 | -156 | -156 | >99 |
| CC(O)=c1ccc(=CC#N)cc1 | CC(=O)c1ccc(CC#N)cc1 | -96 | -97 | >99 |
| CC(=O)C1C=CC(=CC#N)C=C1 | CC(=O)c1ccc(CC#N)cc1 | -107 | -107 | >99 |
| C=C(O)c1ccc(CC#N)cc1 | CC(=O)c1ccc(CC#N)cc1 | -51 | -52 | >99 |
| CCc1cccc(S(=O)(=O)NC=C(O)OC)c1 | CCc1cccc(S(=O)(=O)NCC(=O)OC)c1 | -94 | -94 | >99 |
| CC=C1N=c2ccc(CO)cc2=N1 | C=Cc1nc2ccc(CO)cc2[nH]1 | -87 | -88 | >99 |
| C=Cc1nc2cc(CO)ccc2[nH]1 | C=Cc1nc2ccc(CO)cc2[nH]1 | 1 | 0 | 46 |
| FC(F)(F)C1=NC(=Cc2ccccc2)C=CN1 | FC(F)(F)c1nccc(Cc2ccccc2)n1 | -68 | -66 | >99 |
| FC(F)(F)C1=NC=CC(=Cc2ccccc2)N1 | FC(F)(F)c1nccc(Cc2ccccc2)n1 | -59 | -59 | >99 |
| OC1=C(F)C(c2ccc(Cl)cc2)CO1 | O=C1OCC(c2ccc(Cl)cc2)C1F | -111 | -109 | >99 |